Conformers of NC(=O)[C@H]1COC(=O)[C@@H]1c1ccco1, calculated (gas phase, atoms numbered as in the SMILES, hydrogens last, machine-learned potential, ±0.4 kJ/mol):

| conformer | shape | energy above the lowest (kJ/mol) |
| --- | --- | --- |
| 1 | H15-N1-C2-O3 177°; N1-C2-C4-C5 -162°; C7-C9-C10-C11 -3° | 0.00 |
| 2 | H15-N1-C2-O3 -11°; N1-C2-C4-C5 152°; C7-C9-C10-C11 23° | 0.65 |
| 3 | H15-N1-C2-O3 -162°; N1-C2-C4-C5 130°; C7-C9-C10-C11 12° | 1.00 |
| 4 | H15-N1-C2-O3 -170°; N1-C2-C4-C5 88°; C7-C9-C10-C11 11° | 10.82 |